Isomers (computed, gas phase, 298.15 K):

C8H11F3O3S (±0.011 eV):

isomer: relative enthalpy (eV)
OCS[C@@H]1CC[C@@H]2O[C@@H](OC(F)(F)F)[C@@H]21: 0.000
OCS[C@@H]1CC[C@@H]2O[C@H](OC(F)(F)F)[C@@H]21: 0.148
OCS[C@@H]1CC[C@@H]2O[C@H](OC(F)(F)F)[C@H]21: 1.413
OCS[C@@H]1CC[C@H]2O[C@@H](OC(F)(F)F)[C@@H]21: 1.434

C4H7BrO2S (±0.016 eV):

CS(=O)(=O)C/C=C\Br: 0.000
C[S@@](=O)/C=C\[C@H](O)Br: 0.544

C10H15NO2 (±0.02 eV):

CC(=O)O[C@H]1CC[C@@H](CC#N)CC1: 0.000
CC(=O)Oc1ccc(C(C)(C)C)[nH]1: 0.337
C=C[C@@H](N/C=C/CC(C)=O)C(C)=O: 1.896
C=C[C@@H](N/C=C/C(=C)C)C(=O)OC: 2.106

C6H10O2S (±0.008 eV):

C=CO[C@@H](/C=C\S)CO: 0.000
C=CO[C@@H](/C=C/S)CO: 0.042